Computed tautomers (isolated molecules, 298.15 K, from a machine-learned potential, ±2 kJ/mol):

tautomer A,tautomer B,ΔH (A to B) (kJ/mol),ΔG (A to B) (kJ/mol),B at equilibrium (%)
COC(=O)C1CC(C(C)(C)C)C(=O)O1,COC(O)=C1CC(C(C)(C)C)=C(O)O1,212.6,206.9,<1
COC(=O)C1CC(C(C)(C)C)C(=O)O1,COC(=O)C1CC(C(C)(C)C)=C(O)O1,106.3,103.3,<1
COC(=O)C1CC(C(C)(C)C)C(=O)O1,COC(O)=C1CC(C(C)(C)C)C(=O)O1,107.4,105.6,<1
O=C(O)Cc1nccc(Br)n1,O=C(O)C=C1N=CC=C(Br)N1,34.4,38.0,<1
O=C(O)Cc1nccc(Br)n1,OC(O)=Cc1nccc(Br)n1,33.5,37.7,<1
O=C(O)Cc1nccc(Br)n1,O=C(O)C=C1N=C(Br)C=CN1,20.0,23.6,<1